**Geometry of COC/N=C/CO, C4H9NO2 (calculated, isolated molecules, Å, at the energy minimum)**

Rotational constants (GHz): 10.662, 1.079, 0.998

16
C4H9NO2
C 2.7993 -0.5026 -0.2933
H 3.1628 -0.7382 0.7109
H -2.4803 2.1399 0.4715
C 0.5908 -0.9016 0.3105
H 0.8815 -1.1311 1.3418
O 1.4899 0.0199 -0.2525
H -2.7559 1.4397 -1.1178
H -0.2718 1.3850 -0.5545
C -2.4449 1.2035 -0.0949
O -3.3124 0.2609 0.4716
H -2.7544 -0.4937 0.7036
N -0.7588 -0.4219 0.3336
H 2.8426 -1.4079 -0.9052
C -1.0265 0.7267 -0.1300
H 3.4352 0.2579 -0.7347
H 0.6029 -1.8366 -0.2607